Relaxed molecules, calculated positions (Å). Atoms in the order of the SMILES, hydrogens last

NC(=O)[C@H]1CC[C@H](c2ccc(C(F)(F)F)cc2)C1

Double bond: C2=O3
Aromatic bonds: C8:C9, C8:C17, C9:C10, C10:C11, C11:C16, C16:C17

Angles: N1–C2–O3 122°, N1–C2–C4 116°, O3–C2–C4 122°, C2–C4–C5 111°, C2–C4–C18 109°, C5–C4–C18 105°, C4–C5–C6 106°, C5–C6–C7 103°, C6–C7–C8 116°, C6–C7–C18 102°, C8–C7–C18 114°, C7–C8–C9 121°, C7–C8–C17 120°, C9–C8–C17 118°, C8–C9–C10 121°, C9–C10–C11 120°, C10–C11–C12 119°, C10–C11–C16 120°, C12–C11–C16 121°, C11–C12–F13 112°, C11–C12–F14 112°, C11–C12–F15 112°, F13–C12–F14 107°, F13–C12–F15 107°, F14–C12–F15 107°, C11–C16–C17 119°, C8–C17–C16 121°, C4–C18–C7 104°

C7 [C@H]: H26, C8, C18 anticlockwise seen from C6

atom x y z
N1 -3.91 -0.89 -2.80
C2 -2.80 -0.16 -2.54
O3 -2.83 1.06 -2.50
C4 -1.54 -0.95 -2.25
C5 -0.32 -0.36 -2.99
C6 0.71 -0.02 -1.91
C7 -0.16 0.30 -0.69
C8 0.57 0.40 0.62
C9 1.38 -0.64 1.08
C10 2.04 -0.55 2.30
C11 1.91 0.60 3.07
C12 2.65 0.68 4.37
F13 2.38 -0.37 5.16
F14 3.98 0.69 4.19
F15 2.34 1.78 5.06
C16 1.11 1.65 2.63
C17 0.45 1.54 1.41
C18 -1.20 -0.81 -0.74
H19 -3.88 -1.89 -2.88
H20 -4.78 -0.41 -2.98
H21 -1.70 -2.00 -2.51
H22 0.07 -1.04 -3.74
H23 -0.63 0.56 -3.50
H24 1.34 -0.88 -1.69
H25 1.36 0.80 -2.19
H26 -0.67 1.25 -0.88
H27 1.49 -1.54 0.49
H28 2.66 -1.36 2.64
H29 1.01 2.54 3.23
H30 -0.17 2.36 1.07
H31 -2.08 -0.60 -0.13
H32 -0.76 -1.74 -0.38

O=C(/C=C/O)CCO

Double bonds: O1=C2, C3=C4

Angles: O1–C2–C3 119°, O1–C2–C6 121°, C3–C2–C6 120°, C2–C3–C4 123°, C3–C4–O5 126°, C2–C6–C7 111°, C6–C7–O8 112°

C3=C4 E: C2 and O5 on opposite sides

atom x y z
O1 0.64 1.67 -0.57
C2 0.26 0.52 -0.42
C3 0.11 -0.34 -1.60
C4 -0.31 -1.61 -1.53
O5 -0.48 -2.44 -2.58
C6 -0.05 -0.03 0.96
C7 0.28 0.98 2.05
O8 -0.51 2.14 1.96
H9 0.35 0.12 -2.55
H10 -0.57 -2.10 -0.60
H11 -0.26 -1.98 -3.39
H12 -1.12 -0.27 1.00
H13 0.50 -0.95 1.11
H14 0.07 0.53 3.02
H15 1.34 1.22 2.01
H16 -0.25 2.57 1.14

O=C(O)[C@H]1C(=O)N[C@H]1O

Double bonds: O1=C2, C5=O6

Angles: O1–C2–O3 123°, O1–C2–C4 125°, O3–C2–C4 113°, C2–C4–C5 113°, C2–C4–C8 116°, C5–C4–C8 85°, C4–C5–O6 135°, C4–C5–N7 91°, O6–C5–N7 134°, C5–N7–C8 96°, C4–C8–N7 87°, C4–C8–O9 120°, N7–C8–O9 116°

atom x y z
O1 -1.72 0.90 0.50
C2 -0.58 1.27 0.31
O3 -0.18 2.52 0.55
C4 0.53 0.39 -0.16
C5 0.99 -0.63 0.92
O6 1.56 -0.55 1.97
N7 0.51 -1.67 0.18
C8 0.10 -0.87 -0.98
O9 -1.21 -1.01 -1.38
H10 -0.94 3.00 0.90
H11 1.35 0.97 -0.57
H12 0.63 -2.66 0.30
H13 0.72 -1.05 -1.85
H14 -1.77 -0.61 -0.70

Cc1ccc([C@H]2CS2)cc1

Aromatic bonds: C2:C3, C2:C10, C3:C4, C4:C5, C5:C9, C9:C10

Angles: C1–C2–C3 121°, C1–C2–C10 121°, C3–C2–C10 118°, C2–C3–C4 121°, C3–C4–C5 121°, C4–C5–C6 121°, C4–C5–C9 118°, C6–C5–C9 121°, C5–C6–C7 120°, C5–C6–S8 118°, C7–C6–S8 66°, C6–C7–S8 66°, C6–S8–C7 48°, C5–C9–C10 121°, C2–C10–C9 121°

atom x y z
C1 -1.82 2.30 -1.61
C2 -0.99 1.33 -0.83
C3 -1.43 0.03 -0.59
C4 -0.67 -0.86 0.15
C5 0.57 -0.49 0.66
C6 1.37 -1.44 1.48
C7 1.54 -2.84 1.04
S8 3.06 -1.85 0.93
C9 1.02 0.81 0.42
C10 0.26 1.70 -0.31
H11 -1.19 3.00 -2.16
H12 -2.46 2.89 -0.94
H13 -2.46 1.79 -2.32
H14 -2.39 -0.28 -0.99
H15 -1.03 -1.87 0.32
H16 1.32 -1.29 2.55
H17 1.12 -3.11 0.08
H18 1.55 -3.62 1.78
H19 2.00 1.11 0.80
H20 0.63 2.70 -0.49